Heats of reaction (calculated, isolated molecules, 298.15 K, machine-learned potential, ±3 kJ/mol):

| reaction | heat of reaction (kJ/mol) |
| --- | --- |
| C#CC1CC(C=C)C(=O)O1 + Br → C#CC1CC(C(C)Br)C(=O)O1 | -81.4 |
| C#CC1CC(C=C)C(=O)O1 + ClCl → C#CC1OC(=O)C(C=C)C1Cl + Cl | -114.4 |
| NC(=O)c1ccc(CF)cc1 + C → Cc1ccc(CF)cc1 + NC=O | 34.9 |
| NC(=O)c1ccc(CF)cc1 + O[N+](=O)[O-] → NC(=O)c1ccc(CF)c([N+](=O)[O-])c1 + O | -119.6 |
| CC1C(Br)CC1C(N)=O + O → CC1C(Br)CC1C(=O)O + N | 5.2 |
| CC1C(Br)CC1C(N)=O + [H][H] → CC(CBr)C(C)C(N)=O | -133.5 |